**Reaction thermochemistry, computed (gas phase, 298.15 K, machine-learned potential, ±4 kJ/mol)**

reaction: type, reaction enthalpy (kJ/mol), ΔG (kJ/mol), log10 K
CC(Cl)N(P(C)CCO)C(C)(C(=O)O)n1cnc(Cl)n1 → C=CN(P(C)CCO)C(C)(C(=O)O)n1cnc(Cl)n1 + Cl: reverse of the addition of hydrogen chloride to the C=C bond, 48.1, 4.4, -0.8
C=CN(C(C(=O)O)n1cnc(Cl)n1)P(C)CCO + CC → C=CN(P(C)CCO)C(C)(C(=O)O)n1cnc(Cl)n1 + C: reverse of the exchange of groups with methane, -10.8, -0.5, 0.1
C=CN(P(C)CC=O)C(C)(C(=O)O)n1cnc(Cl)n1 + [H][H] → C=CN(P(C)CCO)C(C)(C(=O)O)n1cnc(Cl)n1: reverse of the loss of hydrogen from the alcohol, -76.7, -33.3, 5.8
C=CN(P(C)CC)C(C)(C(=O)O)n1cnc(Cl)n1 + CO → C=CN(P(C)CCO)C(C)(C(=O)O)n1cnc(Cl)n1 + C: reverse of the exchange of groups with methane, -27.4, -14.7, 2.6